# Enthalpies of isomers (computed, isolated molecules, 298.15 K)

## C9H12O2 (±0.9 kJ/mol)

isomer,enthalpy above the lowest of these (kJ/mol)
C=C(/C=C\C(=O)OC)C1CC1,25
C=C(/C=C/C(=O)OC)C1CC1,0

## C17H16N2 (±1.2 kJ/mol)

isomer,enthalpy above the lowest of these (kJ/mol)
C(=C/C1CCC1)/c1cc2c[nH]nc2c2ccccc12,5
C(=C\C1CCC1)/c1cc2c[nH]nc2c2ccccc12,0

## C13H13FO (±3 kJ/mol)

isomer,enthalpy above the lowest of these (kJ/mol)
Fc1ccc([C@H]2C[C@H]2/C=C/[C@@H]2CO2)cc1,52
C=C/C=C/O[C@H](C=C)c1ccc(F)cc1,0

## C12H16F2N2S (±1.1 kJ/mol)

isomer,enthalpy above the lowest of these (kJ/mol)
C=C[C@H]1CCS[C@H]1NCc1c[nH]cc1C(F)F,2
C=C[C@H]1CCS[C@@H]1NCc1c[nH]cc1C(F)F,0

## C11H14N4OS (±1.1 kJ/mol)

isomer,enthalpy above the lowest of these (kJ/mol)
O[C@H]1CSC[C@@H](Nc2cccc3n[nH]nc23)C1,2
O[C@H]1CSC[C@H](Nc2cccc3n[nH]nc23)C1,0

## C10H17NO2S (±1 kJ/mol)

isomer,enthalpy above the lowest of these (kJ/mol)
COC(=O)[C@H]1CCCC[C@H]2SCN[C@H]21,11
COC(=O)[C@H]1CCCC[C@@H]2SCN[C@H]21,3
COC(=O)[C@H]1CCCC[C@H]2SCN[C@@H]21,1
COC(=O)[C@H]1CCCC[C@@H]2SCN[C@@H]21,0